# Calculated geometry (gas phase, Å, at the energy minimum)

## NNC1CCCCC1, C6H14N2

Rotational constants (GHz): 3.963, 1.352, 1.090

22
C6H14N2
N -0.16 2.70 1.64
N -0.39 2.14 0.35
C 0.16 0.80 0.16
C -0.65 -0.23 0.94
C -0.12 -1.64 0.70
C -0.10 -1.98 -0.79
C 0.70 -0.94 -1.57
C 0.16 0.47 -1.32
H 0.71 2.35 2.03
H -0.90 2.40 2.25
H 0.04 2.77 -0.32
H 1.20 0.76 0.53
H -1.69 -0.16 0.60
H -0.64 0.01 2.00
H 0.90 -1.71 1.10
H -0.72 -2.36 1.25
H -1.13 -1.99 -1.16
H 0.31 -2.97 -0.94
H 0.67 -1.17 -2.64
H 1.75 -0.99 -1.26
H 0.76 1.20 -1.86
H -0.86 0.55 -1.69

## CN(C)c1ccccc1S[C@H]1CCN[C@H](C=O)C1, C14H20N2OS

Rotational constants (GHz): 0.585, 0.286, 0.263

38
C14H20N2OS
C 0.23 2.99 0.10
N -0.67 1.85 -0.04
C -1.75 2.15 -0.96
C -1.04 1.25 1.19
C -2.35 1.34 1.67
C -2.71 0.77 2.89
C -1.77 0.10 3.65
C -0.48 -0.03 3.17
C -0.10 0.52 1.94
S 1.57 0.23 1.42
C 1.33 -0.54 -0.21
C 2.71 -0.91 -0.74
C 2.55 -1.57 -2.11
N 1.67 -2.74 -2.11
C 0.38 -2.46 -1.51
C -0.46 -1.68 -2.51
O -1.33 -0.90 -2.22
C 0.43 -1.76 -0.14
H 0.64 3.24 -0.87
H 1.05 2.74 0.77
H -0.30 3.87 0.49
H -2.37 1.27 -1.10
H -1.32 2.42 -1.92
H -2.37 2.99 -0.62
H -3.10 1.87 1.10
H -3.73 0.86 3.23
H -2.04 -0.34 4.60
H 0.26 -0.60 3.72
H 0.87 0.21 -0.86
H 3.19 -1.61 -0.05
H 3.34 -0.03 -0.82
H 2.14 -0.84 -2.81
H 3.52 -1.88 -2.51
H 2.12 -3.50 -1.61
H -0.15 -3.41 -1.40
H -0.21 -1.92 -3.57
H -0.57 -1.48 0.16
H 0.83 -2.46 0.60

## CCCC(=O)CC(F)F, C6H10F2O

Rotational constants (GHz): 4.179, 0.670, 0.659

19
C6H10F2O
C 1.51 1.70 -1.46
C 1.78 0.24 -1.13
C 0.50 -0.53 -0.83
C -0.15 -0.15 0.48
O 0.43 0.49 1.34
C -1.58 -0.61 0.68
C -1.89 -0.85 2.13
F -1.24 -1.97 2.56
F -3.22 -1.09 2.28
H 0.86 1.79 -2.34
H 1.02 2.21 -0.63
H 2.43 2.23 -1.68
H 2.44 0.17 -0.27
H 2.29 -0.24 -1.96
H 0.69 -1.60 -0.76
H -0.24 -0.40 -1.63
H -1.79 -1.52 0.12
H -2.23 0.18 0.31
H -1.61 -0.03 2.79

## COc1ccc(N2C[C@H]2O)cc1, C9H11NO2

Rotational constants (GHz): 3.234, 0.431, 0.390

23
C9H11NO2
C -0.32 -0.36 4.12
O 0.59 -0.86 3.16
C 0.42 -0.43 1.87
C 1.33 -0.94 0.94
C 1.25 -0.56 -0.39
C 0.26 0.32 -0.81
N 0.23 0.74 -2.17
C -1.05 0.75 -2.89
C 0.01 -0.24 -3.20
O 0.80 -0.18 -4.33
C -0.64 0.82 0.11
C -0.56 0.45 1.46
H -0.03 -0.81 5.06
H -1.34 -0.64 3.87
H -0.25 0.73 4.20
H 2.10 -1.62 1.28
H 1.97 -0.95 -1.10
H -1.19 1.60 -3.54
H -1.93 0.41 -2.35
H -0.16 -1.26 -2.89
H 1.19 0.70 -4.35
H -1.41 1.51 -0.21
H -1.28 0.86 2.15